A distorted molecule, computed positions (Å), relaxed positions (Å), forces (eV/Å, ±0.009) and work on the way back, half of force times distance (eV). Atoms in the order of the SMILES, hydrogens last

C=C[C@H](OC/C=C\NC(C)=O)C(=O)OC

atom x y z x0 y0 z0 Fx Fy Fz work
C1 2.975 -2.388 -1.489 2.964 -2.294 -1.553 -1.581 7.530 -5.776 0.547
C2 1.983 -1.432 -1.369 1.968 -1.426 -1.404 1.473 -2.299 -0.445 -0.010
C3 0.950 -1.530 -0.343 0.938 -1.522 -0.318 -1.282 2.361 2.077 0.043
O4 -0.333 -1.203 -0.854 -0.317 -1.295 -0.896 0.487 -0.665 -1.139 0.058
C5 -1.416 -1.644 -0.068 -1.402 -1.626 -0.023 -0.405 0.693 2.169 0.052
C6 -2.753 -1.096 -0.603 -2.675 -1.120 -0.614 4.009 -3.238 1.226 0.188
C7 -2.884 0.162 -0.743 -2.920 0.187 -0.762 -2.877 4.229 -1.217 0.116
N8 -2.010 1.177 -0.400 -2.026 1.184 -0.406 -3.708 0.015 -0.808 0.032
C9 -2.398 2.469 -0.486 -2.354 2.514 -0.494 2.172 3.652 -1.006 0.134
C10 -1.173 3.462 -0.200 -1.240 3.464 -0.137 -4.323 -0.543 2.740 0.231
O11 -3.436 2.989 -0.869 -3.454 2.896 -0.844 0.062 -1.652 0.476 0.082
C12 1.203 -0.417 0.799 1.239 -0.455 0.736 2.397 -6.399 -2.284 0.237
O13 0.691 0.603 0.854 0.708 0.629 0.784 -2.703 5.414 0.456 0.031
O14 2.155 -0.885 1.575 2.188 -0.859 1.575 1.386 1.584 1.716 0.043
C15 2.617 0.187 2.558 2.599 0.123 2.539 2.143 -3.998 -1.303 0.121
H16 3.084 -3.113 -0.869 3.076 -3.142 -0.890 0.814 -4.585 3.646 0.025
H17 3.621 -2.182 -2.414 3.690 -2.178 -2.342 -0.567 -0.903 1.802 0.044
H18 1.841 -0.639 -2.078 1.851 -0.580 -2.069 0.229 0.201 -0.275 0.006
H19 1.012 -2.454 0.192 0.996 -2.501 0.169 -0.308 -0.886 0.093 0.022
H20 -1.260 -1.184 0.979 -1.227 -1.165 0.956 -0.298 -0.663 -1.076 0.001
H21 -1.396 -2.737 0.088 -1.433 -2.710 0.117 -0.134 0.363 -0.376 0.002
H22 -3.423 -1.788 -0.960 -3.418 -1.826 -0.950 -1.583 -1.144 -0.656 0.014
H23 -3.838 0.568 -1.176 -3.842 0.563 -1.179 1.092 -0.305 0.485 -0.002
H24 -1.115 0.987 -0.148 -1.082 0.937 -0.138 3.088 -0.649 0.890 0.072
H25 -1.608 4.168 0.573 -1.627 4.204 0.560 0.593 -0.803 -0.609 -0.016
H26 -0.935 4.090 -0.975 -0.935 3.988 -1.041 0.579 0.910 -2.264 0.028
H27 -0.393 2.943 0.230 -0.380 2.960 0.296 1.955 -0.846 0.678 0.028
H28 2.976 1.034 2.058 2.987 1.001 2.032 0.515 0.940 -0.748 -0.003
H29 1.810 0.366 3.119 1.758 0.408 3.164 -2.891 1.091 2.151 0.146
H30 3.371 -0.351 3.171 3.372 -0.356 3.127 -0.337 0.595 -0.622 0.012

Sum of the work: 2.286 eV. Energy above the relaxed shape: 2.253 eV